**Torsional profiles, computed (gas phase, the rest relaxed at each angle, atoms numbered as in the SMILES, hydrogens last, ±0.1 kcal/mol)**

COc1ccc(CBr)cc1:

C1-O2-C3-C4 angle (degrees),energy (kcal/mol)
0,0.0
60,2.8
120,2.9
180,0.0
240,2.9
300,2.8

CC(=N)c1ccc(Cl)cc1:

C1-C2-C4-C5 angle (degrees),energy (kcal/mol)
0,0.0
60,3.0
120,3.0
180,0.0
240,3.0
300,3.0

C=C(C)[C@@H]1CNC1=O:

C1-C2-C4-C5 angle (degrees),energy (kcal/mol)
0,0.3
60,2.2
120,0.4
180,2.5
240,0.0
300,2.3

C=CCC1C=CC=CC=C1:

C1-C2-C3-C4 angle (degrees),energy (kcal/mol)
0,1.1
60,2.0
120,0.0
180,2.2
240,0.0
300,2.0

CC(=O)C[C@@H](C)Cl:

C2-C4-C5-C6 angle (degrees),energy (kcal/mol)
0,6.0
60,0.3
120,2.8
180,0.4
240,6.3
300,2.5